Computed electron affinities of radicals (isolated molecules, 298.15 K, ±0.7 kcal/mol)

radical,anion,electron affinity (kcal/mol)
CCOC12CCCCC1[C](C(=O)OB(O)O)CCS2,CCOC12CCCCC1[C-](C(=O)OB(O)O)CCS2,51.3
CCOC1([S])CCC1,CCOC1([S-])CCC1,53.0
CCOC12CCCCC1C(C(=O)OB([O])O)CCS2,CCOC12CCCCC1C(C(=O)OB([O-])O)CCS2,81.3